# Calculated conformers of COC[C@@](C#N)(c1nnon1)S(=O)(=O)[C@H]1CCCNC1 (gas phase, atoms numbered as in the SMILES, hydrogens last, ±0.004 eV)

conformer,shape,ΔE (eV)
1,C1-O2-C3-C4 -177°; O2-C3-C4-C5 -62°; C3-C4-C7-N8 29°; C3-C4-S12-O13 72°; C4-S12-C15-C16 173°; S12 on C15 equatorial,0.000
2,C1-O2-C3-C4 -175°; O2-C3-C4-C5 -64°; C3-C4-C7-N8 36°; C3-C4-S12-O13 -176°; C4-S12-C15-C16 139°; S12 on C15 axial,0.062
3,C1-O2-C3-C4 152°; O2-C3-C4-C5 42°; C3-C4-C7-N8 -165°; C3-C4-S12-O13 17°; C4-S12-C15-C16 71°; S12 on C15 equatorial,0.072
4,C1-O2-C3-C4 -102°; O2-C3-C4-C5 58°; C3-C4-C7-N8 40°; C3-C4-S12-O13 -43°; C4-S12-C15-C16 169°; S12 on C15 axial,0.172